# Calculated reaction enthalpies from bond strengths (gas phase, 298.15 K, bond dissociation enthalpies in kJ/mol, ±2 kJ/mol)

CN(C)c1ncnnc1Cl + Cl (hydrogen chloride) → CN(CCl)c1ncnnc1Cl + [H][H] (hydrogen): ΔH 57.6 kJ/mol
  broken: C-H in CN(C)c1ncnnc1Cl 386.3, Cl-H in Cl (hydrogen chloride) 431.1
  formed: C-Cl in CN(CCl)c1ncnnc1Cl 324.4, H-H in [H][H] (hydrogen) 435.4

CC(=O)CC(=O)C=CCBr + C (methane) → CCBr (bromoethane) + C=CC(=O)CC(C)=O: ΔH 18.7 kJ/mol
  broken: C-C in CC(=O)CC(=O)C=CCBr 422.3, C-H in C (methane) 438.0
  formed: C-C in CCBr (bromoethane) 377.6, C-H in C=CC(=O)CC(C)=O 464.0